## Computed heats of reaction (isolated molecules, 298.15 K, machine-learned potential, ±0.7 kcal/mol)

| reaction | type | reaction enthalpy (kcal/mol) | ΔG (kcal/mol) |
| --- | --- | --- | --- |
| O=C(CCc1ccccc1)OCC1CC1 + C ⇌ CCC(=O)OCC1CC1 + Cc1ccccc1 | exchange of groups with methane | 3.7 | -0.4 |
| O=C(CCc1ccccc1)OCC1CC1 + ClCl ⇌ O=C(CCc1ccc(Cl)cc1)OCC1CC1 + Cl | chlorination of the aromatic ring | -28.9 | -28.5 |
| CSc1ccc(C(C)(C)C)[nH]1 + ClCl ⇌ CSc1ccc(C(C)(C)CCl)[nH]1 + Cl | chlorination of a saturated carbon | -29.1 | -28.2 |
| CSc1ccc(C(C)(C)C)[nH]1 + ClCl ⇌ CSc1cc(Cl)c(C(C)(C)C)[nH]1 + Cl | chlorination of the aromatic ring | -27.2 | -26.4 |
| CSc1ccc(N(C)C)cn1 + OO ⇌ CN(C)c1ccc(S(C)=O)nc1 + O | oxidation of the sulfur atom with hydrogen peroxide | -50.6 | -49.1 |
| CSc1ccc(N(C)C)cn1 + ClCl ⇌ CSc1ccc(N(C)CCl)cn1 + Cl | chlorination of a saturated carbon | -33.1 | -32.4 |
| CC(=O)OCC(O)(O)CC#N ⇌ CC(=O)OCC(O)=CC#N + O | loss of water | 14.3 | 2.4 |
| CC(=O)OCC(O)(O)CC#N + O ⇌ CC(=O)O + N#CCC(O)(O)CO | hydrolysis of the C(=O)-O bond | 3.0 | 0.8 |
| O=[N+]([O-])CC(O)O + C ⇌ CC(O)O + C[N+](=O)[O-] | exchange of groups with methane | 3.0 | 0.0 |
| O=[N+]([O-])CC(O)O + 3 [H][H] ⇌ NCC(O)O + 2 O | reduction of the nitro group with hydrogen | -106.9 | -103.5 |